Calculated isomers (gas phase, 298.15 K):

C9H16O3 (±0.9 kJ/mol):

isomer,relative enthalpy (kJ/mol)
CC[C@]1(C(=O)O)CCC[C@H]1OC,3
CC[C@]1(C(=O)O)CCC[C@@H]1OC,0

C5H13NO3 (±1.7 kJ/mol):

isomer,relative enthalpy (kJ/mol)
COC[C@](O)(CN)OC,71
CO[C@](O)(CO)N(C)C,60
COCC[C@](N)(O)OC,37
CO[C@](O)(CO)CCN,13
CO[C@](N)(O)CCCO,0

C11H12FNO (±1 kJ/mol):

isomer,relative enthalpy (kJ/mol)
C=C[C@H](CF)O/C=C/c1ccncc1,4
C=C[C@H](CF)O/C=C\c1ccncc1,0

C10H20N2S (±1 kJ/mol):

isomer,relative enthalpy (kJ/mol)
C1CC[C@H]2NCCCSC[C@@H]2NC1,12
C1CC[C@H]2NCCCSC[C@H]2NC1,0

C11H11ClO3 (±1 kJ/mol):

isomer,relative enthalpy (kJ/mol)
O=C(O)CCO/C=C\c1ccc(Cl)cc1,2
O=C(O)CCO/C=C/c1ccc(Cl)cc1,0

C7H5N3O (±2 kJ/mol):

isomer,relative enthalpy (kJ/mol)
[N-]=[N+]=Nc1ccc(C=O)cc1,212
[N-]=[N+]=Cc1ncccc1C=O,203
[N-]=[N+]=NC(=O)c1ccccc1,161
N#CCc1ccnc(C=O)n1,108
CC(=O)c1ccnc(C#N)n1,95
N#Cc1ccncc1C(N)=O,29
N#Cc1ncccc1C(N)=O,26
N#Cc1ccc(C(N)=O)cn1,26
N#Cc1cnccc1C(N)=O,24
N#Cc1cncc(C(N)=O)c1,23
N#Cc1cccc(C(N)=O)n1,3
N#Cc1ccc(C(N)=O)nc1,0